**Calculated tautomers (gas phase, 298.15 K, machine-learned potential, ±1.9 kJ/mol)**

tautomer A: tautomer B | ΔH (A to B) (kJ/mol) | ΔG (A to B) (kJ/mol)
- N#CCC(N)=O: N#CCC(=N)O | 52 | 54
- N#CCC(N)=O: N#CC=C(N)O | 60 | 62
- NC(N)C(=O)OCC(=O)O: N=C(N)C(O)OC=C(O)O | 128 | 134
- NC(N)C(=O)OCC(=O)O: NC(N)=C(O)OC=C(O)O | 194 | 195
- NC(N)C(=O)OCC(=O)O: NC(N)=C(O)OCC(=O)O | 89 | 91
- NC(N)C(=O)OCC(=O)O: NC(N)C(=O)OC=C(O)O | 105 | 106
- COCCC(C)CC(C)=O: C=C(O)CC(C)CCOC | 50 | 56
- COCCC(C)CC(C)=O: COCCC(C)C=C(C)O | 27 | 33